# Computed bond lengths and angles (gas phase, atoms numbered as in the SMILES, hydrogens last)

## ClC/C=C(\c1ccc(Cl)cc1)C1CC1

bond: length (Å)
Cl1-C2: 1.805
C2-C3: 1.485
C3=C4: 1.341
C4-C5: 1.484
C5:C6: 1.397
C6:C7: 1.388
C7:C8: 1.389
C8-Cl9: 1.731
C8:C10: 1.387
C10:C11: 1.390
C4-C12: 1.490
C12-C13: 1.498
C13-C14: 1.505
C11:C5: 1.397
C14-C12: 1.506
C2-H15: 1.086
C2-H16: 1.084
C3-H17: 1.083
C6-H18: 1.082
C7-H19: 1.080
C10-H20: 1.080
C11-H21: 1.082
C12-H22: 1.083
C13-H23: 1.079
C13-H24: 1.079
C14-H25: 1.080
C14-H26: 1.079

angle: value (degrees)
Cl1-C2-C3: 110.9
C2-C3-C4: 125.5
C3-C4-C5: 123.1
C3-C4-C12: 121.5
C5-C4-C12: 115.4
C4-C5-C6: 120.6
C4-C5-C11: 120.9
C6-C5-C11: 118.5
C5-C6-C7: 121.1
C6-C7-C8: 119.2
C7-C8-Cl9: 119.5
C7-C8-C10: 121.0
Cl9-C8-C10: 119.6
C8-C10-C11: 119.2

## ClC/C=C(/c1ccncc1)C1CC1

bond: length (Å)
Cl1-C2: 1.802
C2-C3: 1.485
C3=C4: 1.343
C4-C5: 1.481
C5:C6: 1.395
C6:C7: 1.389
C7:N8: 1.335
N8:C9: 1.336
C9:C10: 1.388
C4-C11: 1.495
C11-C12: 1.504
C12-C13: 1.500
C10:C5: 1.396
C13-C11: 1.507
C2-H14: 1.086
C2-H15: 1.083
C3-H16: 1.083
C6-H17: 1.081
C7-H18: 1.083
C9-H19: 1.082
C10-H20: 1.081
C11-H21: 1.083
C12-H22: 1.079
C12-H23: 1.080
C13-H24: 1.080
C13-H25: 1.080

angle: value (degrees)
Cl1-C2-C3: 110.2
C2-C3-C4: 124.8
C3-C4-C5: 120.0
C3-C4-C11: 122.7
C5-C4-C11: 117.3
C4-C5-C6: 120.9
C4-C5-C10: 122.4
C6-C5-C10: 116.8
C5-C6-C7: 119.4
C6-C7-N8: 124.0
C7-N8-C9: 116.3
N8-C9-C10: 124.0
C9-C10-C5: 119.4
C4-C11-C12: 119.1